**Bonds broken and formed, calculated (gas phase, 298.15 K, bond dissociation enthalpies in kJ/mol, ±2 kJ/mol)**

C=CCNC(=O)NCC(C)C + BrBr → CC(C)Br + C=CCNC(=O)NCBr: ΔH -37.5 kJ/mol
  broken: C-C in C=CCNC(=O)NCC(C)C 346.1, Br-Br in BrBr 192.5
  formed: C-Br in CC(C)Br 297.8, C-Br in C=CCNC(=O)NCBr 278.3

NCCCCCC(=O)O + OO → O + NCCCC(O)CC(=O)O: ΔH -278.4 kJ/mol
  broken: H-C in NCCCCCC(=O)O 405.0, O-O in OO 209.5
  formed: H-O in O 496.4, C-O in NCCCC(O)CC(=O)O 396.5

COC(=O)c1cc2ccc(C#N)cc2o1 + OO → N#CO + COC(=O)c1cc2ccc(O)cc2o1: ΔH -190.1 kJ/mol
  broken: C-C in COC(=O)c1cc2ccc(C#N)cc2o1 558.3, O-O in OO 209.5
  formed: C-O in N#CO 491.9, C-O in COC(=O)c1cc2ccc(O)cc2o1 466.0

FCC1C2CC12 + S → FCS + C1C2CC12: ΔH 27.4 kJ/mol
  broken: C-C in FCC1C2CC12 385.2, S-H in S 380.5
  formed: C-S in FCS 317.3, C-H in C1C2CC12 421.0

O=Cc1ccc2cc(-c3ccccc3)oc2c1 + ClCl → O=CCl + Clc1ccc2cc(-c3ccccc3)oc2c1: ΔH -90.6 kJ/mol
  broken: C-C in O=Cc1ccc2cc(-c3ccccc3)oc2c1 419.8, Cl-Cl in ClCl 242.0
  formed: C-Cl in O=CCl 347.1, C-Cl in Clc1ccc2cc(-c3ccccc3)oc2c1 405.3